# Computed conformers (gas phase, atoms numbered as in the SMILES, hydrogens last, ±0.004 eV)

## C=C[C@@H](N/C=C/Oc1ccccc1)[S@](C)=O

conformer	shape	energy above the lowest (eV)
1	C1-C2-C3-N4 155°; C2-C3-N4-C5 -78°; C3-N4-C5-C6 16°; C5-C6-O7-C8 135°; C6-O7-C8-C9 165°; hydrogen bond N4-H···O16 2.12 Å	0.000
2	C1-C2-C3-N4 125°; C2-C3-N4-C5 -173°; C3-N4-C5-C6 15°; C5-C6-O7-C8 131°; C6-O7-C8-C9 -18°	0.057
3	C1-C2-C3-N4 126°; C2-C3-N4-C5 -67°; C3-N4-C5-C6 -16°; C5-C6-O7-C8 -135°; C6-O7-C8-C9 -164°	0.072
4	C1-C2-C3-N4 144°; C2-C3-N4-C5 -70°; C3-N4-C5-C6 -123°; C5-C6-O7-C8 -4°; C6-O7-C8-C9 98°; hydrogen bond N4-H···O16 2.21 Å	0.116

## C=C[C@@H](N/C=C\Oc1ccccc1)[S@@](C)=O

conformer	shape	energy above the lowest (eV)
1	C1-C2-C3-N4 9°; C2-C3-N4-C5 -163°; C3-N4-C5-C6 -146°; C5-C6-O7-C8 85°; C6-O7-C8-C9 13°	0.000
2	C1-C2-C3-N4 128°; C2-C3-N4-C5 -59°; C3-N4-C5-C6 -33°; C5-C6-O7-C8 142°; C6-O7-C8-C9 163°; hydrogen bond N4-H···O16 2.19 Å	0.013
3	C1-C2-C3-N4 4°; C2-C3-N4-C5 -145°; C3-N4-C5-C6 18°; C5-C6-O7-C8 -140°; C6-O7-C8-C9 16°; hydrogen bond N4-H···O16 2.25 Å	0.015
4	C1-C2-C3-N4 132°; C2-C3-N4-C5 -63°; C3-N4-C5-C6 -145°; C5-C6-O7-C8 147°; C6-O7-C8-C9 162°	0.049
5	C1-C2-C3-N4 -110°; C2-C3-N4-C5 61°; C3-N4-C5-C6 141°; C5-C6-O7-C8 -138°; C6-O7-C8-C9 27°	0.084

## C=C[C@@H](N/C=C\Oc1ccccc1)[S@](C)=O

conformer	shape	energy above the lowest (eV)
1	C1-C2-C3-N4 145°; C2-C3-N4-C5 -66°; C3-N4-C5-C6 -145°; C5-C6-O7-C8 146°; C6-O7-C8-C9 -21°; hydrogen bond N4-H···O16 2.24 Å	0.000
2	C1-C2-C3-N4 -9°; C2-C3-N4-C5 -75°; C3-N4-C5-C6 -143°; C5-C6-O7-C8 146°; C6-O7-C8-C9 -20°; hydrogen bond N4-H···O16 2.20 Å	0.013
3	C1-C2-C3-N4 -13°; C2-C3-N4-C5 -162°; C3-N4-C5-C6 152°; C5-C6-O7-C8 136°; C6-O7-C8-C9 -20°	0.049
4	C1-C2-C3-N4 -16°; C2-C3-N4-C5 -162°; C3-N4-C5-C6 165°; C5-C6-O7-C8 75°; C6-O7-C8-C9 -176°	0.061

## C=C[C@@H](N/C=C/Oc1ccccc1)[Si](C)(C)C

conformer	shape	energy above the lowest (eV)
1	C1-C2-C3-N4 -15°; C2-C3-N4-C5 -66°; C3-N4-C5-C6 -11°; C5-C6-O7-C8 -130°; C6-O7-C8-C9 -167°	0.000
2	C1-C2-C3-N4 143°; C2-C3-N4-C5 -73°; C3-N4-C5-C6 8°; C5-C6-O7-C8 -131°; C6-O7-C8-C9 14°	0.008
3	C1-C2-C3-N4 145°; C2-C3-N4-C5 -75°; C3-N4-C5-C6 15°; C5-C6-O7-C8 137°; C6-O7-C8-C9 166°	0.031
4	C1-C2-C3-N4 136°; C2-C3-N4-C5 -65°; C3-N4-C5-C6 -140°; C5-C6-O7-C8 126°; C6-O7-C8-C9 -17°	0.081
5	C1-C2-C3-N4 136°; C2-C3-N4-C5 -65°; C3-N4-C5-C6 -128°; C5-C6-O7-C8 -8°; C6-O7-C8-C9 103°	0.158

## C=C[C@@H](N/C=C\Oc1ccccc1)[Si](C)(C)C

conformer	shape	energy above the lowest (eV)
1	C1-C2-C3-N4 136°; C2-C3-N4-C5 -65°; C3-N4-C5-C6 -146°; C5-C6-O7-C8 140°; C6-O7-C8-C9 -19°	0.000
2	C1-C2-C3-N4 128°; C2-C3-N4-C5 -54°; C3-N4-C5-C6 149°; C5-C6-O7-C8 -67°; C6-O7-C8-C9 -17°	0.033
3	C1-C2-C3-N4 -7°; C2-C3-N4-C5 -150°; C3-N4-C5-C6 -153°; C5-C6-O7-C8 91°; C6-O7-C8-C9 -163°	0.037
4	C1-C2-C3-N4 -16°; C2-C3-N4-C5 -62°; C3-N4-C5-C6 -19°; C5-C6-O7-C8 134°; C6-O7-C8-C9 -17°	0.054

## C=C[C@@H](N/C=C/Oc1ccccc1)c1cccs1

conformer	shape	energy above the lowest (eV)
1	C1-C2-C3-N4 -15°; C2-C3-N4-C5 -169°; C3-N4-C5-C6 -8°; C5-C6-O7-C8 129°; C6-O7-C8-C9 168°	0.000
2	C1-C2-C3-N4 118°; C2-C3-N4-C5 178°; C3-N4-C5-C6 17°; C5-C6-O7-C8 127°; C6-O7-C8-C9 -14°	0.034
3	C1-C2-C3-N4 -7°; C2-C3-N4-C5 -84°; C3-N4-C5-C6 21°; C5-C6-O7-C8 134°; C6-O7-C8-C9 166°	0.045
4	C1-C2-C3-N4 -11°; C2-C3-N4-C5 -180°; C3-N4-C5-C6 131°; C5-C6-O7-C8 134°; C6-O7-C8-C9 -19°	0.117
5	C1-C2-C3-N4 118°; C2-C3-N4-C5 -171°; C3-N4-C5-C6 127°; C5-C6-O7-C8 5°; C6-O7-C8-C9 89°	0.128